Proton affinities, calculated (gas phase, 298.15 K, from a machine-learned potential, ±0.5 kcal/mol)

**C#CNC(=O)NN(C)C**

{"ion_formed": "C#CNC(=O)N[NH+](C)C", "atom": "N", "proton_affinity_kcal_per_mol": 220.3}
{"ion_formed": "C#CNC(=[OH+])NN(C)C", "atom": "O", "proton_affinity_kcal_per_mol": 217.5}

**C#CNC(=O)NOC(C)=O**

{"ion_formed": "C#CNC(=[OH+])NOC(C)=O", "atom": "O", "proton_affinity_kcal_per_mol": 205.4}
{"ion_formed": "C#CNC(=O)NOC(C)=[OH+]", "atom": "O", "proton_affinity_kcal_per_mol": 194.3}

**C=C(C)NC(=O)NC(N)=O**

{"ion_formed": "C=C(C)NC(=[OH+])NC(N)=O", "atom": "O", "proton_affinity_kcal_per_mol": 216.4}
{"ion_formed": "C=C(C)NC(=O)NC(N)=[OH+]", "atom": "O", "proton_affinity_kcal_per_mol": 215.6}